## Conformers (computed, isolated molecules, atoms numbered as in the SMILES, hydrogens last, ±0.004 eV)

### c1ccc(Cc2ccc(-c3cccs3)[nH]2)cc1

conformer: shape | energy above the lowest (eV)
1: C3-C4-C5-C6 110°; C4-C5-C6-C7 139°; C8-C9-C10-C11 -156° | 0.000
2: C3-C4-C5-C6 117°; C4-C5-C6-C7 141°; C8-C9-C10-C11 166° | 0.001
3: C3-C4-C5-C6 -57°; C4-C5-C6-C7 135°; C8-C9-C10-C11 -28° | 0.001
4: C3-C4-C5-C6 55°; C4-C5-C6-C7 -140°; C8-C9-C10-C11 23° | 0.004
5: C3-C4-C5-C6 109°; C4-C5-C6-C7 146°; C8-C9-C10-C11 2° | 0.016

### c1ccc(Cc2ccc([C@@H]3CO3)[nH]2)cc1

1: C3-C4-C5-C6 134°; C4-C5-C6-C7 126°; C8-C9-C10-C11 -128° | 0.000
2: C3-C4-C5-C6 118°; C4-C5-C6-C7 141°; C8-C9-C10-C11 -128° | 0.001
3: C3-C4-C5-C6 110°; C4-C5-C6-C7 147°; C8-C9-C10-C11 -127° | 0.004
4: C3-C4-C5-C6 59°; C4-C5-C6-C7 -123°; C8-C9-C10-C11 -128° | 0.005
5: C3-C4-C5-C6 -63°; C4-C5-C6-C7 142°; C8-C9-C10-C11 56° | 0.104